## Reaction thermochemistry (calculated, isolated molecules, 298.15 K, machine-learned potential, ±0.6 kcal/mol)

| reaction | heat of reaction (kcal/mol) | ΔG (kcal/mol) |
| --- | --- | --- |
| O=C(CCO)OCBr + ClCl (chlorine) -> O=C(CCO)OC(Cl)Br + Cl (hydrogen chloride) | -24.3 | -23.8 |
| O=C(CCO)OCBr + C (methane) -> CC(=O)OCBr + CCO (ethanol) | 6.1 | 2.6 |
| O=C(CCO)OCBr + N (ammonia) -> NCOC(=O)CCO + Br (hydrogen bromide) | -2.8 | -2.3 |
| O=C(CCO)OCBr -> O=CCC(=O)OCBr + [H][H] (hydrogen) | 21.5 | 12.1 |
| O=C(CCO)OC[N+](=O)[O-] + C (methane) -> CCC(=O)OC[N+](=O)[O-] + CO (methanol) | 6.7 | 4.0 |
| O=C(CCO)OC[N+](=O)[O-] -> O=CCC(=O)OC[N+](=O)[O-] + [H][H] (hydrogen) | 21.6 | 12.3 |
| O=C(CCO)OC[N+](=O)[O-] + 3 [H][H] (hydrogen) -> NCOC(=O)CCO + 2 O (water) | -111.0 | -107.9 |
| O=C(CCO)OC[N+](=O)[O-] + ClCl (chlorine) -> O=C(CCO)OC(Cl)[N+](=O)[O-] + Cl (hydrogen chloride) | -22.7 | -22.1 |
| O=C(CCO)OCc1ccccc1 + O[N+](=O)[O-] (nitric acid) -> O=C(CCO)OCc1ccccc1[N+](=O)[O-] + O (water) | -27.5 | -25.8 |
| O=C(CCO)OCc1ccccc1 + O (water) -> O=C(O)CCO + OCc1ccccc1 (benzyl alcohol) | 4.4 | 2.2 |
| O=C(CCO)OCc1ccccc1 + C (methane) -> COC(=O)CCO + Cc1ccccc1 (toluene) | 4.1 | 0.7 |
| O=C(CCO)OCc1ccccc1 + ClCl (chlorine) -> O=C(CC(O)Cl)OCc1ccccc1 + Cl (hydrogen chloride) | -33.7 | -32.5 |